# Isomers of C9H15NO, computed (isolated molecules, 298.15 K, ±0.2 kcal/mol)

isomer	enthalpy above the lowest of these (kcal/mol)
NCC/C=C\C(=O)CC1CC1	2.0
NCC/C=C/C(=O)CC1CC1	0.0